## Torsional profiles, computed (gas phase, the rest relaxed at each angle, atoms numbered as in the SMILES, hydrogens last, from a machine-learned potential, ±0.1 kcal/mol)

### O[C@@H]1CCCO1

| H7-O1-C2-C3 angle (degrees) | energy (kcal/mol) |
| --- | --- |
| 0 | 3.8 |
| 60 | 2.2 |
| 120 | 1.6 |
| 180 | 0.1 |
| 240 | 3.1 |
| 300 | 3.6 |

### C[C@@H](C#N)N=O

| C1-C2-N5-O6 angle (degrees) | energy (kcal/mol) |
| --- | --- |
| 0 | 0.6 |
| 60 | 1.0 |
| 120 | 0.6 |
| 180 | 1.6 |
| 240 | 0.0 |
| 300 | 1.6 |

### C=C(c1ccc(C#N)cc1)[C@@H]1CO1

| C1-C2-C3-C4 angle (degrees) | energy (kcal/mol) |
| --- | --- |
| 0 | 0.9 |
| 60 | 1.2 |
| 120 | 1.4 |
| 180 | 1.0 |
| 240 | 1.2 |
| 300 | 1.4 |

### FC(F)c1ncccc1[C@@H]1CO1

| C8-C9-C10-C11 angle (degrees) | energy (kcal/mol) |
| --- | --- |
| 0 | 3.2 |
| 60 | 0.0 |
| 120 | 2.2 |
| 180 | 6.5 |
| 240 | 5.6 |
| 300 | 4.8 |

### C[Si](C)(C)CC#COc1ccccc1

| C7-O8-C9-C10 angle (degrees) | energy (kcal/mol) |
| --- | --- |
| 0 | 0.0 |
| 60 | 2.3 |
| 120 | 2.4 |
| 180 | 0.0 |
| 240 | 2.4 |
| 300 | 2.3 |

### COc1ncccn1

| C1-O2-C3-N4 angle (degrees) | energy (kcal/mol) |
| --- | --- |
| 0 | 0.0 |
| 60 | 5.4 |
| 120 | 5.6 |
| 180 | 0.0 |
| 240 | 5.6 |
| 300 | 5.4 |